**Conformers, calculated (gas phase, atoms numbered as in the SMILES, hydrogens last, ±0.4 kJ/mol)**

**C=C[C@H](CO)OC/C=C\c1ccccc1**

conformer: shape | ΔE (kJ/mol)
- 1: C1-C2-C3-C4 -128°; C2-C3-C4-O5 -63°; C3-C4-O5-H22 -53°; C2-C3-O6-C7 -73°; C3-O6-C7-C8 -78° | 0.00
- 2: C1-C2-C3-C4 -120°; C2-C3-C4-O5 -179°; C3-C4-O5-H22 49°; C2-C3-O6-C7 -65°; C3-O6-C7-C8 97°; hydrogen bond O5-H···O6 2.23 Å | 4.46
- 3: C1-C2-C3-C4 -123°; C2-C3-C4-O5 -62°; C3-C4-O5-H22 -53°; C2-C3-O6-C7 -65°; C3-O6-C7-C8 -175° | 4.97
- 4: C1-C2-C3-C4 -124°; C2-C3-C4-O5 -59°; C3-C4-O5-H22 -54°; C2-C3-O6-C7 -64°; C3-O6-C7-C8 -179° | 9.57
- 5: C1-C2-C3-C4 128°; C2-C3-C4-O5 -64°; C3-C4-O5-H22 -41°; C2-C3-O6-C7 -153°; C3-O6-C7-C8 74°; hydrogen bond O5-H···O6 2.30 Å | 10.48

**C=C[C@H](COC)OC/C=C/C(F)(F)F**

- 1: C1-C2-C3-C4 -121°; C2-C3-C4-O5 169°; C3-C4-O5-C6 175°; C2-C3-O7-C8 -75°; C3-O7-C8-C9 180° | 0.00
- 2: C1-C2-C3-C4 -122°; C2-C3-C4-O5 -48°; C3-C4-O5-C6 -81°; C2-C3-O7-C8 -69°; C3-O7-C8-C9 -179° | 1.80
- 3: C1-C2-C3-C4 -108°; C2-C3-C4-O5 175°; C3-C4-O5-C6 177°; C2-C3-O7-C8 -148°; C3-O7-C8-C9 175° | 2.17
- 4: C1-C2-C3-C4 -121°; C2-C3-C4-O5 -53°; C3-C4-O5-C6 -177°; C2-C3-O7-C8 -71°; C3-O7-C8-C9 -83° | 3.38
- 5: C1-C2-C3-C4 122°; C2-C3-C4-O5 168°; C3-C4-O5-C6 179°; C2-C3-O7-C8 -158°; C3-O7-C8-C9 161° | 5.54